Computed reaction enthalpies from bond strengths (gas phase, 298.15 K, bond dissociation enthalpies in kJ/mol, ±2 kJ/mol)

Nc1csc([N+](=O)[O-])n1 + O (water) -> O=[N+]([O-])c1nc(O)cs1 + N (ammonia); broken C-N in Nc1csc([N+](=O)[O-])n1 455.4, O-H in O (water) 496.4; formed C-O in O=[N+]([O-])c1nc(O)cs1 487.2, N-H in N (ammonia) 448.6; ΔH 951.8 - 935.8 = 16.0 kJ/mol

COC(=O)N1CCC(Br)CC1=O + [H][H] (hydrogen) -> COC=O (methyl formate) + O=C1CC(Br)CCN1; broken C-N in COC(=O)N1CCC(Br)CC1=O 408.1, H-H in [H][H] (hydrogen) 435.4; formed C-H in COC=O (methyl formate) 415.9, N-H in O=C1CC(Br)CCN1 452.5; ΔH 843.5 - 868.4 = -24.9 kJ/mol